## Calculated proton affinities of COC(CCO)(Cc1ccc(C#N)cc1)OC (isolated molecules, 298.15 K, machine-learned potential, ±3 kJ/mol)

ion formed: atom | proton affinity (kJ/mol)
COC(CCO)(Cc1ccc(C#N)cc1)[OH+]C: O | 862
COC(CCO)(Cc1ccc(C#[NH+])cc1)OC: N | 848